# Bond strengths of CSc1cccc(Cc2ccccc2)c1, computed (gas phase, 298.15 K, ±3 kJ/mol)

{"bond": "C-S", "radicals_formed": "methyl radical ([CH3]) + [S]c1cccc(Cc2ccccc2)c1", "bond_dissociation_enthalpy_kj_per_mol": 282.3}
{"bond": "C-H", "radicals_formed": "CSc1cccc([CH]c2ccccc2)c1 + hydrogen atom ([H])", "bond_dissociation_enthalpy_kj_per_mol": 347.8}
{"bond": "C-S", "radicals_formed": "C[S] + [c]1cccc(Cc2ccccc2)c1", "bond_dissociation_enthalpy_kj_per_mol": 362.7}
{"bond": "C-C", "radicals_formed": "[CH2]c1cccc(SC)c1 + phenyl radical ([c]1ccccc1)", "bond_dissociation_enthalpy_kj_per_mol": 380.2}
{"bond": "C-C", "radicals_formed": "CSc1c[c]ccc1 + benzyl radical ([CH2]c1ccccc1)", "bond_dissociation_enthalpy_kj_per_mol": 380.4}
{"bond": "C-H", "radicals_formed": "[CH2]Sc1cccc(Cc2ccccc2)c1 + hydrogen atom ([H])", "bond_dissociation_enthalpy_kj_per_mol": 394.2}
{"bond": "C-H", "radicals_formed": "CSc1[c]c(Cc2ccccc2)ccc1 + hydrogen atom ([H])", "bond_dissociation_enthalpy_kj_per_mol": 470.1}
{"bond": "C-H", "radicals_formed": "CSc1c[c]cc(Cc2ccccc2)c1 + hydrogen atom ([H])", "bond_dissociation_enthalpy_kj_per_mol": 470.3}
{"bond": "C-H", "radicals_formed": "CSc1cccc(Cc2c[c]ccc2)c1 + hydrogen atom ([H])", "bond_dissociation_enthalpy_kj_per_mol": 470.7}
{"bond": "C-H", "radicals_formed": "CSc1cccc(Cc2[c]cccc2)c1 + hydrogen atom ([H])", "bond_dissociation_enthalpy_kj_per_mol": 471.1}
{"bond": "C-H", "radicals_formed": "CSc1[c]ccc(Cc2ccccc2)c1 + hydrogen atom ([H])", "bond_dissociation_enthalpy_kj_per_mol": 472.0}
{"bond": "C-H", "radicals_formed": "CSc1cccc(Cc2cc[c]cc2)c1 + hydrogen atom ([H])", "bond_dissociation_enthalpy_kj_per_mol": 472.3}
{"bond": "C-H", "radicals_formed": "CSc1cc[c]c(Cc2ccccc2)c1 + hydrogen atom ([H])", "bond_dissociation_enthalpy_kj_per_mol": 474.1}